Calculated positions (Å), relaxed molecules. Atoms in no particular order

18
C5H8F4O
C 1.459 -0.145 -0.442
O 1.574 0.482 -1.700
H -1.679 1.056 0.515
H 0.765 1.571 0.617
H 1.214 -1.203 -0.549
H 2.432 -0.072 0.039
C 0.412 0.555 0.431
H 0.873 0.132 -2.254
H -1.496 -1.452 -0.125
C 0.356 -0.090 1.797
H -0.913 1.401 -1.018
C -1.562 -0.601 -0.798
C -0.972 0.664 -0.217
F -0.880 -0.955 -1.970
F -0.530 0.515 2.600
H -2.600 -0.440 -1.080
F 1.542 -0.035 2.412
F 0.004 -1.386 1.742

SMILES: OC[C@@H](CCF)C(F)(F)F

---

29
C11H12ClF3O2
F 0.040 1.210 -1.741
C 2.676 -1.783 -0.774
F -1.534 2.534 -1.127
H 1.975 -0.642 0.896
H 0.651 3.183 -0.020
H 3.720 -1.696 -0.514
O -2.011 1.308 1.074
C 1.692 -1.200 0.014
H -1.695 -1.119 0.300
C 0.969 -2.623 -2.265
C 0.343 -1.312 -0.323
H -0.510 3.252 1.325
H 1.225 3.025 1.652
C -1.090 1.281 -1.040
H -2.881 1.624 2.858
Cl 3.526 -3.224 -2.893
C -0.002 -2.031 -1.465
C -2.110 0.977 2.452
C 2.303 -2.489 -1.910
H -1.043 -2.128 -1.741
H -0.507 -0.888 1.582
O 0.310 1.374 0.953
H 0.700 -3.179 -3.149
C -0.724 -0.685 0.533
C 0.413 2.797 0.970
C -0.863 0.838 0.427
H -1.169 1.162 2.970
F -1.992 0.496 -1.635
H -2.407 -0.062 2.592

SMILES: COC(Cc1ccc(Cl)cc1)(OC)C(F)(F)F

---

21
C10H8O2S
H 2.701 -0.878 -0.146
C 1.812 0.233 -1.851
H -2.964 -0.086 3.952
C 4.335 0.886 -2.419
C -2.824 0.004 2.886
H -0.698 -0.551 2.714
C 1.763 -0.484 -0.516
C -0.685 -0.200 -0.189
O -0.963 0.062 -1.355
C -1.606 -0.250 2.216
C 0.657 -0.668 0.218
H -4.837 0.628 2.257
C -1.703 -0.059 0.856
O 1.286 -0.577 -2.886
H 0.334 -0.582 -2.717
H 5.337 1.151 -2.647
S -3.285 0.431 0.400
H 1.230 1.155 -1.771
C -3.817 0.379 2.018
C 3.191 0.589 -2.185
H 0.736 -1.188 1.162

SMILES: C#C[C@@H](O)/C=C\C(=O)c1cccs1

---

31
C10H17NO3
C -3.168 1.662 -2.850
H 4.353 0.964 2.411
C 2.880 -3.088 -0.557
H 0.800 -3.374 -0.624
N 2.225 -0.597 0.657
H -4.364 2.248 0.107
C -0.667 -0.185 0.855
H 1.016 -1.918 1.616
H -0.785 -0.621 1.853
O -3.709 2.402 -1.778
C -3.783 1.642 -0.587
O 0.006 -1.116 0.015
H -2.136 1.360 -2.656
H 4.029 1.184 0.678
H 2.661 -0.315 -0.204
H 3.127 2.111 1.893
H -3.198 2.304 -3.726
H -2.614 -0.746 0.007
H -0.083 0.733 0.962
C 3.580 1.148 1.668
O 1.980 -0.158 2.868
H 3.713 -2.503 -0.192
H -3.762 0.762 -3.043
C -2.434 1.342 -0.012
C 1.203 -1.606 0.584
C 2.524 0.079 1.805
H -4.326 0.706 -0.767
C -1.991 0.111 0.239
H 3.105 -3.957 -1.158
C 1.622 -2.770 -0.264
H -1.802 2.198 0.201

SMILES: C=C[C@@H](NC(C)=O)OC/C=C/COC